Computed electron affinities of radicals (gas phase, 298.15 K, ±2 kJ/mol):

{"radical": "COC(=O)CC[C](C)C(C)=O", "anion": "COC(=O)CC[C-](C)C(C)=O", "electron_affinity_kj_per_mol": 162.8}
{"radical": "COC(=O)[CH]CC(C)C(C)=O", "anion": "COC(=O)[CH-]CC(C)C(C)=O", "electron_affinity_kj_per_mol": 184.7}
{"radical": "[CH2]C(=O)C(C)CCC(=O)OC", "anion": "[CH2-]C(=O)C(C)CCC(=O)OC", "electron_affinity_kj_per_mol": 196.7}
{"radical": "[CH2]S(=O)(=O)c1ccc2cc(C3CC3)oc2c1", "anion": "[CH2-]S(=O)(=O)c1ccc2cc(C3CC3)oc2c1", "electron_affinity_kj_per_mol": 223.5}